A relaxed molecule: calculated positions (Å); atoms in the order of the SMILES, hydrogens last

{"atoms": ["C", "C", "C", "N", "C", "O", "C", "C", "C", "C", "C", "N", "O", "O", "C", "C", "H", "H", "H", "H", "H", "H", "H", "H", "H", "H", "H", "H", "H", "H"],
 "positions": [[-2.87, -1.43, -0.96], [-1.98, -2.08, -2.01], [-0.85, -1.16, -2.48], [0.06, -0.81, -1.41], [1.05, -1.64, -1.03], [1.28, -2.71, -1.58], [1.91, -1.19, 0.16], [1.51, 0.09, 0.81], [2.07, 1.31, 0.4], [1.67, 2.51, 0.98], [0.71, 2.47, 1.97], [0.29, 3.74, 2.59], [0.8, 4.77, 2.18], [-0.56, 3.68, 3.47], [0.14, 1.29, 2.42], [0.55, 0.1, 1.83], [-3.67, -2.11, -0.66], [-2.3, -1.17, -0.07], [-3.33, -0.52, -1.35], [-1.53, -3.0, -1.62], [-2.57, -2.36, -2.89], [-0.27, -1.65, -3.26], [-1.26, -0.24, -2.89], [-0.11, 0.03, -0.87], [1.89, -2.02, 0.87], [2.93, -1.14, -0.22], [2.81, 1.31, -0.38], [2.09, 3.45, 0.67], [-0.6, 1.31, 3.2], [0.12, -0.83, 2.16]]}

Bonds of each atom but hydrogen, with their lengths:
C1: C2 1.52, H17 1.09, H18 1.09, H19 1.09
C2: C1 1.52, C3 1.53, H20 1.10, H21 1.10
C3: C2 1.53, N4 1.45, H22 1.09, H23 1.09
N4: C3 1.45, C5 1.35, H24 1.01
C5: N4 1.35, O6 1.22, C7 1.54
O6: C5 1.22
C7: C5 1.54, C8 1.49, H25 1.09, H26 1.09
C8: C7 1.49, C9 1.40, C16 1.40
C9: C8 1.40, C10 1.39, H27 1.08
C10: C9 1.39, C11 1.38, H28 1.08
C11: C10 1.38, N12 1.47, C15 1.39
N12: C11 1.47, O13 1.22, O14 1.22
O13: N12 1.22
O14: N12 1.22
C15: C11 1.39, C16 1.39, H29 1.08
C16: C8 1.40, C15 1.39, H30 1.08

Double bonds: C5=O6, N12=O13
Aromatic bonds: C8:C9, C8:C16, C9:C10, C10:C11, C11:C15, C15:C16

SMILES: CCCNC(=O)Cc1ccc([N+](=O)[O-])cc1